## Vibrations of C=CC/C(CC)=N/C, C7H13N (calculated, gas phase, harmonic)

Harmonic vibrations (cm^-1): 38, 46, 81, 100, 171, 215, 243, 314, 328, 377, 418, 542, 610, 717, 785, 810, 903, 936, 948, 990, 1024, 1033, 1049, 1095, 1112, 1133, 1169, 1231, 1272, 1293, 1318, 1325, 1364, 1414, 1435, 1455, 1477, 1488, 1501, 1508, 1516, 1528, 1687, 1718, 3020, 3038, 3042, 3057, 3085, 3100, 3106, 3122, 3122, 3128, 3140, 3156, 3234
Zero-point energy: 5.087 eV
Entropy at 298.15 K (vibrations below 60 cm^-1 counted as 60): 413.5 J/(mol K)
Rotational constants (GHz): 2.869, 1.301, 1.014